## Calculated geometry (gas phase, Å, at the energy minimum)

### OC/C(O)=C\C1CCC1, C7H12O2

21
C7H12O2
H 1.700 -0.270 1.922
C -0.644 0.288 0.675
H 0.627 -0.355 -0.931
C 2.013 -1.973 0.587
C 0.483 -2.053 0.407
H 2.531 -2.150 -0.355
H -0.863 3.255 -1.422
O -1.637 2.775 -1.727
H 2.468 -2.584 1.362
H -2.759 2.461 0.056
C 1.847 -0.464 0.859
H -2.239 0.876 -1.980
H 2.596 0.224 0.472
C -1.414 1.385 -1.483
H -0.013 -2.266 1.354
H 0.079 -2.708 -0.362
C 0.477 -0.524 0.135
H -0.841 0.193 1.738
O -2.475 1.743 0.633
C -1.454 1.100 -0.011
H -0.481 1.050 -1.930

Rotational constants (GHz): 3.690, 0.740, 0.693

### OC/C(O)=C/c1ccccc1, C9H10O2

21
C9H10O2
O -0.777 -1.323 -1.704
H -0.608 1.723 -2.993
H 0.077 0.294 -3.782
H 0.947 2.139 1.297
C -0.456 -0.001 -1.737
C 0.828 1.106 1.596
C -0.676 0.639 -3.074
C 0.530 -1.535 2.363
C 0.361 0.176 0.657
C 0.047 0.663 -0.685
H 0.250 1.712 -0.863
H -1.312 -1.495 -2.488
C 1.136 0.727 2.895
H -2.625 0.612 -3.109
H 0.413 -2.569 2.657
C 0.219 -1.159 1.062
H 1.491 1.465 3.600
O -1.920 0.222 -3.632
H 1.224 -0.902 4.295
C 0.986 -0.600 3.285
H -0.133 -1.895 0.359

Rotational constants (GHz): 3.417, 0.522, 0.463